Star of single atoms of B, B20, computed

Start (Å):
B -0.50 3.92 0.11
B -1.06 2.32 -0.01
B -1.43 0.85 -0.04
B -1.91 -0.51 0.05
B -2.43 -2.03 0.10
B -2.97 -3.52 -0.05
B -1.44 -3.03 -0.02
B -0.19 -2.11 -0.03
B 1.15 -1.20 0.08
B 2.33 -0.40 -0.02
B 3.65 0.57 0.05
B 4.93 1.49 0.04
B 2.33 1.68 -0.02
B 0.88 1.69 -0.04
B -2.40 1.72 -0.08
B -4.00 1.75 0.06
B -3.69 0.58 -0.08
B 1.41 -3.10 -0.05
B 2.63 -4.03 -0.05
B 2.43 -1.95 0.15

Relaxed: B20
Energy released: 2350 kJ/mol, ±2%

Relaxed positions (Å):
B 0.93 2.85 0.84
B -0.54 3.03 0.41
B -1.60 1.52 -0.10
B -2.22 -0.16 0.08
B -1.94 -1.60 0.70
B -1.64 -3.10 0.98
B -0.38 -3.87 0.52
B -0.46 -2.24 0.17
B 0.99 -1.47 -0.27
B 2.56 -0.85 -0.48
B 2.92 0.58 -0.04
B 1.94 1.72 0.46
B 1.27 0.20 -0.15
B 0.18 1.46 0.18
B -1.94 3.25 -0.28
B -2.98 2.31 -0.88
B -3.02 0.78 -0.86
B 0.91 -3.20 -0.17
B 2.38 -4.03 -0.41
B 2.35 -2.49 -0.54


Star of single atoms of H and N, H10N10

Start (Å):
H -0.25 2.59 0.02
N -0.60 1.58 -0.00
H -0.90 0.67 -0.03
N -1.22 -0.34 0.02
H -1.48 -1.29 -0.08
N -1.93 -2.27 0.07
H -0.89 -1.97 -0.10
N -0.15 -1.47 0.03
H 0.74 -0.85 0.00
N 1.56 -0.23 -0.00
H 2.40 0.32 -0.04
N 3.27 0.83 0.04
H 1.51 1.24 0.06
N 0.55 1.06 0.01
H -1.56 1.18 0.02
N -2.47 1.08 -0.00
H -2.35 0.49 -0.06
N 0.95 -2.00 -0.09
H 1.83 -2.55 -0.04
N 1.52 -1.27 -0.08

Relaxed: H3N2, H2N2, HN3, H2N and 2 HN
Energy released: 1623 kcal/mol, ±2%

Relaxed positions (Å):
H (1.69, 2.63, 0.33); N (0.74, 2.29, 0.55); H (-0.83, -0.52, 0.68); N (-1.00, -1.33, 0.08); H (-2.41, -3.13, 0.45); N (-3.19, -3.70, 0.07); H (-2.00, -1.58, -1.62); N (-1.63, -0.88, -1.01); H (-2.06, 0.04, -0.98); N (3.11, -1.23, -0.46); H (4.45, 0.99, -0.04); N (3.69, 1.56, 0.36); H (1.75, 0.84, 1.21); N (0.78, 1.17, 1.10); H (-1.39, 2.37, 0.10); N (-2.27, 1.91, -0.19); H (-3.00, 2.56, 0.08); N (1.39, -2.83, -0.36); H (0.45, -2.41, -0.18); N (2.24, -1.95, -0.40)

Heated to 2200 K, 1.5 ps at each temperature: 2 H3N2, H2N2, HN3 and HN


Stick-man of single atoms of Al and O, Al8O10

Start (Å):
O (1.88, -0.03, 0.02); O (-0.94, 1.62, -0.04); Al (-1.92, -0.02, -0.07); O (-0.92, -1.50, 0.04); Al (0.88, -1.65, -0.02); O (0.00, -3.79, -0.17); Al (0.21, -5.60, -0.07); O (0.05, -7.49, -0.05); Al (-4.40, -2.36, -0.02); O (-2.89, -2.92, -0.01); Al (3.09, -1.57, 0.06); O (4.43, -0.61, 0.07); Al (-3.08, -12.40, -0.07); O (-2.32, -10.95, 0.05); Al (-1.31, -9.65, 0.00); O (1.26, -9.52, -0.02); Al (2.18, -11.21, -0.02); O (3.05, -12.41, 0.05)

Relaxed: Al8O10
Energy released: 520 kcal/mol, ±2%

Relaxed positions (Å):
O (2.09, -2.17, 0.29); O (-1.89, 0.55, -0.17); Al (-2.14, -1.15, -0.01); O (-0.80, -2.08, 0.28); Al (0.61, -2.94, 0.55); O (0.59, -4.52, 1.06); Al (0.49, -6.06, 1.72); O (0.18, -7.40, 0.76); Al (-5.33, -2.19, -0.29); O (-3.70, -1.73, -0.16); Al (3.53, -1.39, 0.10); O (4.93, -0.64, -0.08); Al (-3.47, -9.59, -0.63); O (-1.84, -9.20, -0.35); Al (-0.25, -8.80, -0.04); O (0.97, -9.84, -0.56); Al (2.09, -10.92, -1.11); O (3.18, -11.97, -1.63)


Table of single atoms of C, C22

Start (Å):
C -3.30 -2.21 0.06
C -1.72 -2.21 0.05
C -0.16 -2.12 -0.03
C 1.40 -2.28 0.09
C 3.04 -2.18 0.05
C 3.35 -0.85 0.09
C 3.46 0.63 0.03
C 3.18 2.22 -0.00
C 1.76 2.17 0.02
C 0.14 2.33 -0.05
C -1.40 2.13 0.01
C -2.92 2.27 -0.02
C -3.41 0.88 0.04
C -3.37 -0.57 -0.00
C -3.40 -2.23 -1.69
C -3.40 -2.13 -3.32
C -3.37 2.27 -1.56
C -3.35 2.22 -3.29
C 3.29 -2.25 -1.68
C 3.21 -2.25 -3.20
C 3.37 2.22 -1.69
C 3.38 2.31 -3.45

Relaxed: C22
Energy released: 36.2 eV, ±2%

Relaxed positions (Å):
C (-2.34, -1.67, -0.88); C (-1.35, -2.53, -0.88); C (0.03, -2.69, -0.88); C (1.24, -2.62, -0.88); C (2.61, -2.25, -0.87); C (2.78, -0.84, -0.89); C (2.67, 0.37, -0.90); C (2.32, 1.70, -0.91); C (1.32, 2.56, -0.92); C (-0.05, 2.72, -0.92); C (-1.26, 2.65, -0.92); C (-2.63, 2.28, -0.92); C (-2.80, 0.87, -0.91); C (-2.70, -0.34, -0.90); C (-2.71, -3.10, -0.86); C (-3.56, -4.09, -0.83); C (-3.65, 3.17, -0.92); C (-4.62, 4.01, -0.92); C (3.63, -3.13, -0.85); C (4.60, -3.98, -0.82); C (2.69, 3.13, -0.91); C (3.54, 4.12, -0.90)